# Calculated conformers (isolated molecules, atoms numbered as in the SMILES, hydrogens last, ±0.4 kJ/mol)

## C=C(CO/C=C/CC)OC(F)(F)F

| conformer | shape | ΔE (kJ/mol) |
| --- | --- | --- |
| 1 | C1-C2-C3-O4 0°; C2-C3-O4-C5 180°; C3-O4-C5-C6 0°; C5-C6-C7-C8 0°; C1-C2-O9-C10 0° | 0.0 |
| 2 | C1-C2-C3-O4 -129°; C2-C3-O4-C5 76°; C3-O4-C5-C6 1°; C5-C6-C7-C8 120°; C1-C2-O9-C10 6° | 3.2 |

## C=C(CO/C=C\CC)OC(F)(F)F

| conformer | shape | ΔE (kJ/mol) |
| --- | --- | --- |
| 1 | C1-C2-C3-O4 -3°; C2-C3-O4-C5 -80°; C3-O4-C5-C6 166°; C5-C6-C7-C8 -119°; C1-C2-O9-C10 0° | 0.0 |
| 2 | C1-C2-C3-O4 0°; C2-C3-O4-C5 177°; C3-O4-C5-C6 166°; C5-C6-C7-C8 -120°; C1-C2-O9-C10 0° | 3.5 |
| 3 | C1-C2-C3-O4 -111°; C2-C3-O4-C5 -86°; C3-O4-C5-C6 154°; C5-C6-C7-C8 -115°; C1-C2-O9-C10 17° | 4.2 |
| 4 | C1-C2-C3-O4 114°; C2-C3-O4-C5 170°; C3-O4-C5-C6 165°; C5-C6-C7-C8 113°; C1-C2-O9-C10 -7° | 6.3 |
| 5 | C1-C2-C3-O4 -115°; C2-C3-O4-C5 -177°; C3-O4-C5-C6 163°; C5-C6-C7-C8 -115°; C1-C2-O9-C10 5° | 6.9 |